# Geometry, calculated (isolated molecules, Å, at the energy minimum)

47
C15H26N4OS
N -1.579 0.672 1.733
H -2.190 0.790 0.939
C -3.398 1.569 3.065
N -1.735 3.868 3.746
H 1.450 0.224 -3.748
H 0.217 -2.539 -0.743
C 2.206 0.258 -0.500
C 1.870 -4.179 -1.892
C 1.255 -0.838 -0.017
H -0.212 -1.020 -2.504
H 1.503 -4.936 -1.197
H -3.487 5.074 3.321
H -0.906 4.278 4.152
H 3.213 -0.156 -0.597
H 2.752 -4.600 -2.376
H -1.986 5.674 2.569
C -2.567 3.708 1.789
H -2.328 4.036 0.783
C 0.817 -1.393 -2.471
C 1.086 -1.947 -1.057
H 1.990 -2.435 -3.957
H -1.382 1.139 3.746
C -2.529 4.784 2.893
H 0.292 -2.324 -4.361
C -1.890 1.527 2.864
H -0.466 3.019 2.187
C 0.982 -2.497 -3.535
C 2.268 -2.912 -1.114
N 1.822 0.822 -1.785
S -4.024 2.637 1.730
H -3.635 2.006 4.031
H -0.202 -3.956 -2.496
H 3.114 -2.423 -1.600
C -1.472 2.967 2.603
C 0.791 -3.889 -2.946
H 0.824 -4.644 -3.731
H -3.855 0.586 2.976
H 0.914 1.262 -1.685
C -0.262 0.369 1.472
H 2.245 1.047 0.250
H -0.849 -0.740 -0.116
H 1.647 -1.264 0.910
O 0.642 0.620 2.252
C 1.748 -0.220 -2.797
N -0.055 -0.247 0.258
H 2.763 -0.603 -2.937
H 2.598 -3.174 -0.107

Structure: O=C(N[C@@H]1CNC[C@H]2CCCC[C@H]21)N[C@@H]1CS[C@H]2CN[C@H]21

47
C15H26N4OS
H -0.314 4.462 -0.156
C 0.754 2.127 1.976
H -2.099 -0.284 0.411
H 3.208 -3.090 0.348
C -3.722 1.084 0.002
H -2.948 3.860 -0.871
N 3.250 -2.501 -2.494
H -4.601 0.441 0.049
H -1.251 2.270 -0.678
H -3.386 1.077 -1.039
H -0.288 0.279 2.399
H 2.457 -5.309 -2.885
H -4.321 2.527 1.463
C -0.428 3.725 0.640
H 1.258 -0.930 -1.438
C -0.216 1.015 1.598
C -4.066 2.512 0.400
H 1.775 -3.723 1.180
S 2.553 -5.268 -0.490
H 1.739 1.710 2.182
H -1.930 2.073 2.260
C 1.384 -2.924 -0.809
C -2.874 3.442 0.134
H -4.945 2.871 -0.135
C 0.569 -1.019 0.474
H 0.390 2.629 2.884
C -2.619 0.533 0.912
H 1.239 -3.092 -2.969
N 0.317 0.323 0.437
H -0.740 4.262 1.550
H 4.522 -4.010 -3.353
N 0.846 3.039 0.840
H 3.506 -1.847 -1.765
C 2.268 -3.629 0.218
O 0.184 -1.758 1.365
N 1.311 -1.486 -0.599
H -2.909 4.287 0.826
H 4.745 -3.817 -1.599
C -1.521 2.728 0.279
C 1.982 -3.210 -2.180
C -1.603 1.610 1.321
H -3.065 0.109 1.815
H 1.584 3.713 0.991
H 0.865 0.904 -0.179
H 0.389 -3.376 -0.758
C 2.730 -4.566 -2.143
C 4.023 -3.770 -2.415

Structure: O=C(N[C@H]1CNC[C@@H]2CCCC[C@H]21)N[C@@H]1CS[C@@H]2CN[C@H]12

44
C17H24N2O
C 4.570 2.339 -2.781
H -2.157 0.405 -1.382
O 1.215 2.810 -0.297
H 4.892 3.118 -3.459
H 2.760 3.357 -2.194
C 5.356 1.204 -2.602
H 3.448 -0.431 -0.337
H -4.008 -2.854 -1.307
H -1.595 -2.566 -1.784
H -1.186 1.937 3.387
H 5.561 -0.666 -1.568
C -2.336 -0.902 1.059
H -2.997 -0.029 1.027
C -2.254 -1.693 -1.816
C -1.896 0.029 3.423
H -3.981 -2.280 1.112
H -0.995 -1.716 2.525
C -1.510 -0.474 -1.292
C 3.741 0.338 -1.039
C -0.049 0.883 2.063
C -1.956 -1.193 2.514
C 2.949 1.471 -1.220
C 3.377 2.476 -2.086
H 6.290 1.102 -3.136
H -2.462 -2.998 0.611
H -0.629 -0.273 -1.903
N -1.299 1.168 2.745
C -0.291 0.630 0.574
H -2.908 0.314 3.715
H -2.531 -1.541 -2.860
H -2.677 -1.889 2.946
C 1.652 1.687 -0.502
C -3.094 -2.110 0.498
H -0.807 1.518 0.203
N 0.996 0.568 -0.107
H 1.344 -0.326 -0.404
C 4.944 0.207 -1.725
H 0.594 1.761 2.120
C -3.485 -1.960 -0.964
C -1.105 -0.609 0.181
H -4.182 -1.122 -1.068
H -0.449 -1.488 0.281
H -1.357 -0.249 4.340
H 0.504 0.045 2.509

Structure: O=C(N[C@@H]1CNCC[C@@H]2CCCC[C@H]21)c1ccccc1

44
C17H24N2O
H -0.545 -0.280 1.649
H -0.989 4.156 0.907
C 0.519 1.511 3.274
C -0.948 2.015 -0.882
H 0.027 2.516 -0.786
H 1.594 -1.007 2.650
C 1.965 1.056 3.118
H 1.903 0.917 0.304
H -1.947 0.387 0.016
H 0.527 2.541 1.425
H -0.884 -5.659 -3.385
C 2.069 -0.141 2.181
C -0.914 0.628 -0.235
N -0.498 -0.349 -1.231
C -0.387 -4.707 -3.258
C -0.080 0.521 1.065
H -2.723 3.984 1.197
H 1.067 -5.081 -4.796
H 2.396 0.814 4.090
H -1.679 -4.050 -1.659
C -1.507 2.431 2.048
C -0.840 -3.813 -2.299
C -1.818 3.431 0.943
H -2.299 3.520 -1.019
H 2.214 -2.914 -4.482
O -1.394 -2.100 -0.128
H 1.439 -0.778 0.230
C -0.118 1.799 1.914
H 0.475 2.410 3.894
H 0.014 -0.043 -2.038
C -0.753 -1.668 -1.075
C 1.352 -3.162 -3.880
H -2.285 1.665 2.090
C -0.213 -2.579 -2.135
H 1.423 -1.330 -2.784
C 0.709 -4.383 -4.052
H -0.064 0.739 3.787
H -1.548 2.976 2.994
H 3.116 -0.404 2.018
H 2.551 1.885 2.709
C 0.891 -2.261 -2.926
C 1.379 0.120 0.845
H -1.145 1.884 -1.947
N -2.053 2.804 -0.350

Structure: O=C(N[C@@H]1CNCC[C@H]2CCCC[C@@H]21)c1ccccc1

44
C17H24N2O
H 3.045 -1.857 -0.193
C 0.552 2.835 -2.490
H 2.589 2.284 -2.762
C 1.788 2.060 -2.053
N -0.504 2.805 -1.493
C 3.299 -0.806 -0.021
C -2.889 -2.232 1.607
C -3.730 -1.766 4.216
H -0.874 -1.218 0.390
H -2.064 1.674 -0.763
C -3.974 -2.998 3.616
H 3.233 0.158 -3.335
C 3.877 -0.218 -1.302
H -4.057 -1.583 5.230
C 2.049 -0.041 0.391
C 0.991 0.004 -0.715
H -1.232 3.453 -1.753
C 2.825 -0.240 -2.404
H 4.760 -0.775 -1.617
H 0.223 2.431 -3.461
C -1.921 0.119 1.512
H 0.819 3.881 -2.647
H -4.491 -3.773 4.164
H -2.884 0.202 3.950
N -1.086 -0.244 0.504
C -2.635 -0.999 2.208
C -1.091 1.502 -1.219
H 0.826 0.331 -2.821
H -2.599 -2.412 0.580
H 2.326 0.986 0.648
C 1.560 0.544 -2.037
C -3.559 -3.227 2.309
C -3.071 -0.767 3.511
H 1.608 -0.474 1.292
H 4.035 -0.784 0.783
C -0.258 0.734 -0.190
H -1.245 0.894 -2.124
H 4.199 0.811 -1.117
H -3.764 -4.176 1.834
H 0.697 -1.033 -0.935
H 2.114 2.430 -1.079
O -2.080 1.285 1.841
H 0.043 1.483 0.546
H 2.550 -1.282 -2.599

Structure: O=C(N[C@@H]1CNCC[C@H]2CCCC[C@H]21)c1ccccc1

29
C10H11N7O
C -0.246 -0.019 -0.568
N -0.266 -1.947 -4.140
H 0.992 -1.763 -0.403
N 1.096 2.427 5.083
O -1.737 0.022 1.832
C -0.772 1.267 4.171
H -0.670 -2.809 -4.454
C 0.568 0.598 -1.706
C -0.632 0.539 1.779
H 1.624 0.646 -1.423
N 1.170 1.741 2.889
H 0.287 -1.032 -6.001
H 1.051 1.025 0.790
H -0.578 2.021 6.188
C -0.175 -1.503 -2.848
C 0.232 -0.940 -4.931
C 0.370 -0.255 -2.911
C -0.078 -1.542 -0.507
N -0.646 -2.158 -1.711
H 0.236 1.619 -1.893
N 0.157 0.569 0.694
C -0.051 1.213 2.994
H -1.307 0.190 -0.713
H -1.758 0.834 4.238
H -0.474 -3.153 -1.726
H -0.610 -1.921 0.362
N 0.619 0.090 -4.226
C -0.130 1.905 5.211
N 1.728 2.338 3.929

Structure: O=C(N[C@@H]1CNc2[nH]cnc2C1)c1ccnnn1